Acidities of CC(=O)C(O)Cc1ccc(Cl)cc1 (calculated, isolated molecules, 298.15 K, machine-learned potential, ±2 kJ/mol)

| ion formed | atom | deprotonation enthalpy (kJ/mol) |
| --- | --- | --- |
| [CH2-]C(=O)C(O)Cc1ccc(Cl)cc1 | C | 1472 |
| CC(=O)[C-](O)Cc1ccc(Cl)cc1 | C | 1489 |
| CC(=O)C([O-])Cc1ccc(Cl)cc1 | O | 1494 |